Reaction enthalpies from bond strengths, computed (isolated molecules, 298.15 K, bond dissociation enthalpies in kcal/mol, machine-learned potential, ±0.6 kcal/mol)

CC(=O)NCS(=O)(=O)NCC=O + water (O) -> O=CCO + CC(=O)NCS(N)(=O)=O
Broken: C-N in CC(=O)NCS(=O)(=O)NCC=O 85.3, O-H in water (O) 118.6
Formed: C-O in O=CCO 88.3, N-H in CC(=O)NCS(N)(=O)=O 107.0
ΔH = 203.9 - 195.3 = 8.6 kcal/mol